Computed positions (Å) and forces (kJ/mol/Å, ±0.9), distorted molecules. Atoms in the order of the SMILES, hydrogens last

C=C/C=C(/C(C)=O)C(=O)O

Energy above the relaxed shape: 54.3 kJ/mol

18
positions, forces
C -2.865 0.181 1.322 209.9 77.0 -261.4
C -1.565 -0.229 1.356 -165.4 124.7 -130.8
C -0.632 0.091 0.271 -324.6 28.0 101.4
C 0.613 -0.299 0.153 218.1 6.6 -142.9
C 1.317 0.147 -1.080 283.0 -62.1 -110.4
C 0.688 1.047 -2.131 -335.6 -35.3 364.4
O 2.507 -0.219 -1.325 -228.3 50.5 74.1
C 1.322 -1.094 1.192 211.2 -30.5 -16.7
O 0.854 -1.327 2.257 -91.2 -32.0 120.0
O 2.604 -1.500 0.943 -138.5 51.2 -43.6
H -3.580 -0.027 2.039 -100.8 -47.7 137.6
H -3.202 0.765 0.440 13.1 -34.8 69.0
H -1.247 -0.792 2.155 82.0 -105.7 148.6
H -1.112 0.669 -0.516 30.3 -0.4 2.2
H 1.338 1.255 -2.862 235.8 55.0 -244.8
H -0.215 0.541 -2.522 39.8 35.6 2.5
H 0.349 1.995 -1.629 23.7 -79.4 -56.7
H 2.800 -1.174 0.041 37.5 -0.5 -12.5

CN(C)[C@H]1C(=O)NC(=O)[C@H]1c1ccncc1

Energy above the relaxed shape: 633.7 kJ/mol

29
positions, forces
C 0.177 1.473 -1.307 382.8 -206.6 397.2
N 0.416 1.432 0.454 -131.6 -11.0 -643.7
C 0.579 2.781 0.776 165.2 -41.6 477.2
C -0.815 0.880 0.783 -6.5 -255.1 605.7
C -2.200 1.291 0.405 -224.2 711.8 -256.4
O -2.696 2.584 0.506 232.1 -749.0 -32.4
N -2.728 0.288 -0.521 319.2 968.5 601.2
C -2.050 -0.727 -0.522 373.6 -771.8 88.8
O -2.442 -1.676 -1.156 78.1 -176.5 -70.5
C -0.850 -0.642 0.578 -369.3 -161.3 -141.7
C 0.282 -1.491 0.171 196.8 -14.6 83.2
C 0.463 -2.204 -0.975 547.9 9.2 395.0
C 1.780 -2.832 -1.246 -7.1 52.3 238.6
N 2.867 -2.845 -0.417 -343.9 234.2 97.1
C 2.542 -2.005 0.861 508.2 -442.5 -321.6
C 1.380 -1.523 1.131 -338.8 143.6 -139.2
H 1.198 1.720 -1.526 8.8 31.5 -79.5
H -0.006 0.446 -1.530 -30.2 -33.5 -52.2
H -0.536 2.162 -1.501 -210.1 200.3 -68.8
H -0.157 3.500 0.627 -160.1 88.2 -70.0
H 1.515 3.088 0.388 84.9 52.7 -27.5
H 0.693 2.679 1.968 -2.6 87.3 -204.2
H -0.792 0.899 1.950 -42.6 56.3 -129.4
H -3.551 0.473 -0.814 -669.7 78.0 -300.3
H -1.348 -1.152 1.498 71.7 90.3 -134.5
H -0.122 -2.248 -1.731 -412.8 -17.6 -432.6
H 1.743 -3.348 -2.197 87.9 -23.0 5.7
H 3.433 -2.014 1.525 -89.9 24.1 -50.6
H 1.267 -0.891 1.945 -17.9 75.5 165.5

C=CC/C(=N/O)OC(F)(F)F

Energy above the relaxed shape: 88.6 kJ/mol

17
positions, forces
C 1.491 -1.846 -1.233 458.6 -147.9 -72.9
C 0.297 -1.362 -1.265 -257.7 212.7 164.1
C -0.035 0.136 -1.036 -49.1 -41.5 -229.5
C -0.878 0.507 0.127 -5.4 -208.4 36.5
N -2.126 0.687 -0.090 91.9 45.7 79.7
O -2.774 0.898 1.108 -292.0 34.7 -36.4
O -0.373 0.232 1.461 -69.0 147.8 -212.1
C 0.742 0.950 1.704 199.6 -291.3 -171.4
F 0.943 0.933 2.953 5.9 81.6 249.2
F 1.891 0.304 1.184 -119.3 38.0 9.3
F 0.793 2.126 1.165 -55.1 127.3 -0.9
H 1.766 -2.940 -1.395 -77.3 149.4 33.5
H 2.432 -1.190 -1.186 -161.2 -80.1 6.1
H -0.587 -1.967 -1.217 -18.5 -48.9 -38.6
H -0.669 0.441 -1.940 88.4 -16.3 115.9
H 0.873 0.706 -1.059 46.8 31.0 -3.0
H -3.733 1.057 0.811 213.3 -34.0 70.6